**Bond dissociation enthalpies of CC(=O)NCC(=O)Nc1cccc([N+](=O)[O-])c1, calculated (gas phase, 298.15 K, ±0.6 kcal/mol)**

bond,radicals formed,bond dissociation enthalpy (kcal/mol)
C-H,CC(=O)NCC(=O)Nc1[c]c([N+](=O)[O-])ccc1 + [H],116.2
C-H,CC(=O)NCC(=O)Nc1cc[c]c([N+](=O)[O-])c1 + [H],116.1
C-N,CC(=O)NCC([NH])=O + O=[N+]([O-])c1c[c]ccc1,113.9
C-H,CC(=O)NCC(=O)Nc1[c]ccc([N+](=O)[O-])c1 + [H],113.7
C-H,CC(=O)NCC(=O)Nc1c[c]cc([N+](=O)[O-])c1 + [H],113.2
N-H,CC(=O)[N]CC(=O)Nc1cccc([N+](=O)[O-])c1 + [H],109.1
N-H,CC(=O)NCC(=O)[N]c1cccc([N+](=O)[O-])c1 + [H],104.3
C-H,[CH2]C(=O)NCC(=O)Nc1cccc([N+](=O)[O-])c1 + [H],98.5
C-N,C[C]=O + [NH]CC(=O)Nc1cccc([N+](=O)[O-])c1,96.4
C-N,CC([NH])=O + [CH2]C(=O)Nc1cccc([N+](=O)[O-])c1,94.8
C-C,[CH3] + O=[C]NCC(=O)Nc1cccc([N+](=O)[O-])c1,91.9
C-N,CC(=O)NC[C]=O + [NH]c1cccc([N+](=O)[O-])c1,89.3
C-H,CC(=O)N[CH]C(=O)Nc1cccc([N+](=O)[O-])c1 + [H],85.8
C-C,[CH2]NC(C)=O + O=[C]Nc1cccc([N+](=O)[O-])c1,85.0
C-N,CC(=O)NCC(=O)Nc1c[c]ccc1 + O=[N+][O-],73.6